Distorted molecules: calculated positions (Å) and forces (eV/Å, ±0.009); atoms in the order of the SMILES, hydrogens last

# C=C/C=N\c1ccncc1

Energy above the relaxed shape: 0.380 eV

atom	x (Å)	y (Å)	z (Å)	Fx (eV/Å)	Fy (eV/Å)	Fz (eV/Å)
C1	-1.810	0.237	2.787	0.097	-0.045	0.110
C2	-1.009	0.107	1.725	2.099	-1.431	5.893
C3	0.366	-0.363	1.879	0.041	-0.032	0.124
N4	1.234	-0.528	0.957	-0.021	0.006	0.016
C5	0.896	-0.245	-0.376	-0.015	-0.016	0.009
C6	1.122	1.016	-0.920	-0.015	0.011	-0.026
C7	0.823	1.224	-2.260	0.012	-0.006	0.011
N8	0.334	0.286	-3.077	-0.003	-0.009	0.020
C9	0.135	-0.921	-2.539	-0.004	0.002	-0.016
C10	0.399	-1.240	-1.215	-0.015	0.004	0.003
H11	-2.827	0.584	2.692	-0.028	0.009	-0.019
H12	-1.457	-0.005	3.781	-0.020	0.007	0.006
H13	-1.317	0.319	0.849	-2.159	1.483	-6.121
H14	0.682	-0.598	2.893	0.016	-0.002	-0.012
H15	1.522	1.813	-0.310	0.005	0.006	0.001
H16	0.985	2.199	-2.702	-0.001	0.007	-0.003
H17	-0.261	-1.677	-3.206	0.008	0.005	0.005
H18	0.224	-2.237	-0.838	0.005	0.000	-0.002

# O=[N+]([O-])c1ccc(/C=N/O)cc1

Energy above the relaxed shape: 1.210 eV

atom	x (Å)	y (Å)	z (Å)	Fx (eV/Å)	Fy (eV/Å)	Fz (eV/Å)
O1	-2.341	-2.237	-2.474	0.292	2.285	0.202
N2	-2.199	-0.973	-2.367	-1.685	-2.694	-1.657
O3	-2.819	-0.167	-3.055	0.282	-0.147	0.262
C4	-1.294	-0.514	-1.422	2.766	0.643	4.076
C5	-1.087	0.865	-1.197	-0.369	-0.839	-0.830
C6	-0.190	1.356	-0.256	1.308	-4.367	1.163
C7	0.582	0.372	0.541	-3.558	1.514	-3.099
C8	1.408	0.900	1.551	2.186	1.206	0.751
N9	2.136	0.107	2.224	0.983	-1.165	1.792
O10	2.945	0.766	3.194	-0.303	-0.097	-0.542
C11	0.302	-1.001	0.302	4.374	0.620	5.446
C12	-0.603	-1.443	-0.507	-3.926	-2.232	-5.948
H13	-1.650	1.506	-1.839	-0.180	0.563	-0.160
H14	0.002	2.359	-0.084	0.032	1.777	0.081
H15	1.625	1.972	1.641	-0.651	-0.190	0.014
H16	3.439	0.075	3.684	-0.755	0.269	-0.861
H17	0.860	-1.709	1.028	-0.968	1.050	-1.535
H18	-0.761	-2.549	-0.761	0.171	1.802	0.844

# CC(=O)[C@@H]1C(=O)OC[C@@H]1[SiH3]

Energy above the relaxed shape: 6.078 eV

atom	x (Å)	y (Å)	z (Å)	Fx (eV/Å)	Fy (eV/Å)	Fz (eV/Å)
C1	1.348	-1.359	2.160	-10.978	0.091	-3.904
C2	0.839	-0.685	0.585	-8.360	1.653	18.200
O3	1.445	-0.827	-0.261	11.904	-3.302	-16.931
C4	-0.292	0.264	0.569	-1.141	-0.519	3.922
C5	-1.491	-0.547	0.967	-4.405	-6.277	-1.796
O6	-1.952	-1.299	1.872	2.655	3.882	-1.564
O7	-2.109	-0.879	-0.297	1.565	3.299	0.639
C8	-1.337	0.014	-1.320	-7.677	-7.475	-6.622
C9	-0.606	0.949	-0.714	4.145	3.564	3.405
Si10	0.893	1.639	-1.636	2.153	-3.577	0.909
H11	1.736	-0.633	2.634	2.248	5.284	3.821
H12	2.007	-1.964	1.857	4.733	-5.249	-2.013
H13	0.300	-1.768	2.501	2.593	0.555	0.064
H14	-0.231	0.748	1.518	0.943	1.844	0.330
H15	-0.900	-0.861	-1.872	0.651	1.301	0.358
H16	-2.186	0.364	-2.152	2.019	-0.494	2.364
H17	-1.222	1.729	-0.383	-0.907	1.667	0.025
H18	2.056	1.892	-0.673	-0.816	-0.032	-0.556
H19	0.493	2.724	-2.289	-1.063	3.286	-1.550
H20	1.333	0.683	-2.759	-0.265	0.506	0.899

# CC#CC/C(O)=C\C(C)C

Energy above the relaxed shape: 0.375 eV

atom	x (Å)	y (Å)	z (Å)	Fx (eV/Å)	Fy (eV/Å)	Fz (eV/Å)
C1	1.121	-4.535	1.096	0.625	0.253	0.330
C2	0.688	-3.322	0.422	-0.930	1.503	-0.826
C3	0.251	-2.316	-0.120	0.339	-1.197	0.370
C4	-0.186	-1.090	-0.824	0.901	0.498	2.535
C5	0.840	0.027	-0.494	-2.793	0.989	-0.408
O6	2.115	-0.309	-0.621	1.915	-1.834	0.174
C7	0.490	1.320	-0.263	1.471	-1.536	0.118
C8	-0.826	1.931	-0.164	-2.378	-0.529	-0.835
C9	-1.150	2.439	1.247	1.408	0.927	-0.690
C10	-0.987	3.042	-1.215	0.131	1.492	1.585
H11	2.211	-4.450	1.240	-0.406	-0.324	0.096
H12	0.911	-5.411	0.488	-0.024	-0.055	0.099
H13	0.641	-4.619	2.081	0.164	-0.094	-0.348
H14	-1.174	-0.799	-0.459	0.174	-0.052	-0.214
H15	-0.211	-1.278	-1.854	-0.081	-0.150	-1.529
H16	2.247	-1.286	-0.446	-0.476	1.584	-0.246
H17	1.310	1.995	-0.095	0.441	0.201	0.061
H18	-1.606	1.177	-0.460	0.551	0.455	0.472
H19	-0.370	3.203	1.510	-0.705	-0.533	-0.054
H20	-1.074	1.644	1.958	-0.086	-0.442	0.466
H21	-2.119	2.912	1.284	-0.306	0.083	0.063
H22	-0.224	3.851	-0.973	-0.830	-0.848	-0.613
H23	-1.994	3.510	-1.116	0.665	-0.295	-0.138
H24	-0.868	2.672	-2.214	0.228	-0.099	-0.470

# N[C@@H](S)COC(F)(F)F

Energy above the relaxed shape: 3.053 eV

atom	x (Å)	y (Å)	z (Å)	Fx (eV/Å)	Fy (eV/Å)	Fz (eV/Å)
N1	0.943	-1.667	0.375	-0.035	0.103	-0.047
C2	-0.413	-1.164	0.461	-0.090	-0.172	0.285
S3	-1.145	-1.587	2.060	-0.030	-0.023	0.022
C4	-0.405	0.335	0.280	-0.472	-1.846	1.203
O5	0.105	0.574	-1.048	-1.042	-1.005	2.856
C6	0.081	1.843	-1.022	4.164	2.002	-11.251
F7	0.673	1.922	-2.631	-0.429	-0.143	1.174
F8	-0.952	2.509	-1.341	-2.143	0.560	2.404
F9	1.061	2.532	-0.602	0.059	0.583	3.223
H10	0.951	-2.671	0.492	0.000	0.035	-0.004
H11	1.331	-1.451	-0.535	0.041	-0.036	-0.007
H12	-1.105	-1.597	-0.271	0.003	0.062	-0.006
H13	-0.110	-1.132	2.779	0.011	-0.002	0.003
H14	0.257	0.797	1.011	0.066	-0.057	0.107
H15	-1.411	0.739	0.361	-0.100	-0.062	0.038

# CC(C)[SiH2]C[C@@H]1CO1

Energy above the relaxed shape: 0.521 eV

atom	x (Å)	y (Å)	z (Å)	Fx (eV/Å)	Fy (eV/Å)	Fz (eV/Å)
C1	-0.374	1.232	-1.524	-0.055	0.078	-0.006
C2	-1.130	0.750	-0.284	-0.071	-0.068	0.163
C3	-2.338	1.644	0.002	-1.635	-1.094	2.634
Si4	-0.003	0.668	1.210	-0.022	-0.010	0.039
C5	1.481	-0.456	0.933	0.024	0.025	-0.006
C6	1.086	-1.862	0.587	-0.022	-0.034	0.022
C7	1.805	-2.663	-0.400	0.009	0.009	-0.014
O8	0.550	-2.055	-0.729	-0.005	0.001	-0.006
H9	0.437	0.553	-1.786	-0.005	-0.016	0.010
H10	-1.045	1.294	-2.383	0.002	-0.001	-0.005
H11	0.046	2.227	-1.364	0.003	-0.006	-0.009
H12	-1.479	-0.269	-0.472	-0.005	-0.007	-0.004
H13	-3.015	1.664	-0.854	-0.128	-0.076	0.137
H14	-3.018	1.230	1.040	2.012	1.267	-3.098
H15	-2.025	2.672	0.197	-0.099	-0.070	0.164
H16	0.491	2.029	1.531	-0.004	0.002	-0.005
H17	-0.755	0.162	2.383	0.002	-0.005	-0.012
H18	2.088	-0.464	1.844	-0.007	0.002	-0.008
H19	2.106	-0.049	0.135	-0.002	-0.005	0.002
H20	0.534	-2.402	1.352	0.010	0.011	-0.009
H21	2.663	-2.226	-0.897	-0.005	-0.007	0.005
H22	1.785	-3.744	-0.345	0.003	0.003	0.003